**Computed reaction enthalpies from bond strengths (isolated molecules, 298.15 K, bond dissociation enthalpies in kJ/mol, ±2 kJ/mol)**

C=CCC1C=CNC=C1 + C → CC1C=CNC=C1 + C=CC
Broken: C-C in C=CCC1C=CNC=C1 196, C-H in C 438
Formed: C-C in CC1C=CNC=C1 257, C-H in C=CC 366
ΔH = 634 - 623 = 11 kJ/mol